**Computed vibrations (isolated molecules, harmonic)**

N#CCCO[SiH2]C(=O)O, C4H7NO3Si

Harmonic vibrations (cm^-1): 33, 47, 63, 96, 130, 168, 214, 316, 361, 372, 381, 455, 508, 630, 697, 717, 771, 788, 823, 897, 958, 961, 1071, 1097, 1150, 1152, 1259, 1313, 1326, 1339, 1433, 1486, 1526, 1751, 2264, 2300, 2315, 3040, 3080, 3100, 3139, 3712
Zero-point energy: 295 kJ/mol
Entropy at 298.15 K (vibrations below 60 cm^-1 counted as 60): 433.3 J/(mol K)
Rotational constants (GHz): 2.644, 0.682, 0.567

N#CCCO[SiH2]C=O, C4H7NO2Si

Harmonic vibrations (cm^-1): 48, 60, 82, 110, 134, 172, 225, 360, 376, 435, 487, 511, 625, 735, 790, 818, 906, 926, 957, 961, 1070, 1097, 1151, 1258, 1313, 1338, 1394, 1433, 1487, 1527, 1690, 2239, 2290, 2300, 2854, 3035, 3078, 3098, 3137
Zero-point energy: 278 kJ/mol
Entropy at 298.15 K (vibrations below 60 cm^-1 counted as 60): 415.9 J/(mol K)
Rotational constants (GHz): 3.327, 0.870, 0.730